Bonds broken and formed, calculated (gas phase, 298.15 K, bond dissociation enthalpies in kcal/mol, ±0.5 kcal/mol):

CCC1CCCC1OC(C)=O + C -> CC(=O)OC1CCCC1C(C)C + [H][H]: ΔH 11.4 kcal/mol
  broken: C-H in CCC1CCCC1OC(C)=O 99.5, C-H in C 104.7
  formed: C-C in CC(=O)OC1CCCC1C(C)C 88.7, H-H in [H][H] 104.1